**Calculated deprotonation enthalpies of CC#CC(O)C=CC=O (isolated molecules, 298.15 K, from a machine-learned potential, ±2 kJ/mol)**

ion formed,atom,deprotonation enthalpy (kJ/mol)
CC#CC([O-])C=CC=O,O,1495.8